Isomers of C10H17BF3NO7 (calculated, isolated molecules, 298.15 K, machine-learned potential, ±0.014 eV)

| isomer | enthalpy above the lowest of these (eV) |
| --- | --- |
| COC(=O)CO[C@@]1(OC(F)(F)F)CC[C@H](B(O)O)[C@H](CO)N1 | 0.087 |
| COC(=O)CO[C@@]1(OC(F)(F)F)CC[C@@H](B(O)O)[C@@H](CO)N1 | 0.203 |
| COC(=O)CO[C@@]1(OC(F)(F)F)CC[C@@H](B(O)O)[C@H](CO)N1 | 0.000 |
| COC(=O)CO[C@@]1(OC(F)(F)F)CC[C@H](B(O)O)[C@@H](CO)N1 | 0.148 |